## Conformers (calculated, isolated molecules, atoms numbered as in the SMILES, hydrogens last, from a machine-learned potential, ±0.4 kJ/mol)

### CN(C)c1cccc(CCS)c1

conformer: shape, energy above the lowest (kJ/mol)
- 1: C1-N2-C4-C5 -15°; C7-C8-C9-C10 77°; C8-C9-C10-S11 66°; C9-C10-S11-H26 -59°, 0.0
- 2: C1-N2-C4-C5 163°; C7-C8-C9-C10 91°; C8-C9-C10-S11 179°; C9-C10-S11-H26 63°, 3.3
- 3: C1-N2-C4-C5 17°; C7-C8-C9-C10 87°; C8-C9-C10-S11 -178°; C9-C10-S11-H26 -62°, 3.4
- 4: C1-N2-C4-C5 163°; C7-C8-C9-C10 -90°; C8-C9-C10-S11 -180°; C9-C10-S11-H26 180°, 6.0
- 5: C1-N2-C4-C5 161°; C7-C8-C9-C10 -80°; C8-C9-C10-S11 -67°; C9-C10-S11-H26 -69°, 6.4

### NC(=O)c1ccc2c(C(N)=O)cccc2c1

- 1: H17-N1-C2-O3 -10°; N1-C2-C4-C5 19°; C7-C8-C9-N10 142°; C8-C9-N10-H21 -20°, 0.0
- 2: H17-N1-C2-O3 158°; N1-C2-C4-C5 158°; C7-C8-C9-N10 140°; C8-C9-N10-H21 -174°, 1.2
- 3: H17-N1-C2-O3 159°; N1-C2-C4-C5 159°; C7-C8-C9-N10 43°; C8-C9-N10-H21 15°, 4.5